## Calculated interaction energies (isolated molecules, molecules kept rigid in the shapes that they have in contact, zero with the same shapes far apart, ±0.1 kcal/mol)

### N#CCCCBr and CBr (bromomethane), Br···Br

distance (Å): interaction energy (kcal/mol)
3.84: -3.7
4.04: -4.4
4.24: -4.6
4.44: -4.4
4.64: -4.1
4.94: -3.6
5.24: -3.0
5.74: -2.1
6.24: -1.5
7.24: -0.8
8.24: -0.5
10.24: -0.2

### N#CC[SiH3] and CSC (dimethyl sulfide), Si···S

3.73: -3.7
3.93: -5.3
4.13: -5.7
4.33: -5.5
4.53: -4.9
4.83: -4.0
5.13: -3.1
5.63: -2.0
6.13: -1.3
7.13: -0.6
8.13: -0.3
10.13: -0.1

### C=C(C)CCl and Oc1ccccc1 (phenol), Cl···H

2.19: -3.0
2.39: -6.0
2.59: -6.7
2.79: -6.3
2.99: -5.5
3.29: -4.3
3.59: -3.2
4.09: -2.0
4.59: -1.3
5.59: -0.5
6.59: -0.3
8.59: -0.1

### FCC(Cl)Cl and CNC (dimethylamine), H···N

1.78: -2.4
1.98: -5.3
2.18: -6.0
2.38: -5.6
2.58: -4.9
2.88: -3.8
3.18: -2.8
3.68: -1.7
4.18: -1.0
5.18: -0.4
6.18: -0.2
8.18: -0.1

### C=CC1=CCC1 and C1CCOC1 (tetrahydrofuran), C···C

3.14: -1.9
3.34: -4.0
3.54: -4.5
3.74: -4.2
3.94: -3.7
4.24: -2.8
4.54: -2.0
5.04: -1.2
5.54: -0.7
6.54: -0.3
7.54: -0.1
9.54: 0.0

### CCC(=O)Br and CC (ethane), Br···C

3.92: -1.1
4.12: -2.1
4.32: -2.3
4.52: -2.2
4.72: -2.0
5.02: -1.5
5.32: -1.1
5.82: -0.7
6.32: -0.4
7.32: -0.1
8.32: -0.1
10.32: 0.0